Calculated conformers (isolated molecules, atoms numbered as in the SMILES, hydrogens last, ±0.004 eV)

N[C@@](O)(C[N+](=O)[O-])C(F)F:

conformer,shape,ΔE (eV)
1,H11-N1-C2-O3 168°; N1-C2-O3-H13 74°; N1-C2-C4-N5 -53°; C2-C4-N5-O6 123°; N1-C2-C8-F9 -171°; hydrogen bond O3-H···O7 1.99 Å,0.000
2,H11-N1-C2-O3 43°; N1-C2-O3-H13 -175°; N1-C2-C4-N5 -77°; C2-C4-N5-O6 72°; N1-C2-C8-F9 171°; hydrogen bond N1-H···O6 2.22 Å,0.039
3,H11-N1-C2-O3 59°; N1-C2-O3-H13 61°; N1-C2-C4-N5 -67°; C2-C4-N5-O6 174°; N1-C2-C8-F9 48°; hydrogen bond O3-H···O7 2.11 Å,0.047
4,H11-N1-C2-O3 64°; N1-C2-O3-H13 162°; N1-C2-C4-N5 178°; C2-C4-N5-O6 -125°; N1-C2-C8-F9 59°; hydrogen bond O3-H···O7 1.98 Å,0.058
5,H11-N1-C2-O3 63°; N1-C2-O3-H13 157°; N1-C2-C4-N5 -178°; C2-C4-N5-O6 51°; N1-C2-C8-F9 -180°; hydrogen bond O3-H···O6 1.91 Å,0.072

16
N[C@@](O)(C[N+](=O)[O-])C(F)F conformer 1, 0.000 eV
N 0.691 -1.271 -0.469
C -0.018 -0.307 0.340
O 0.634 -0.150 1.561
C -0.139 1.003 -0.444
N 1.208 1.428 -0.913
O 1.374 1.595 -2.104
O 2.067 1.590 -0.052
C -1.425 -0.772 0.719
F -2.125 0.229 1.299
F -2.100 -1.129 -0.406
H 0.154 -1.556 -1.278
H 0.909 -2.087 0.087
H 1.433 0.367 1.389
H -0.756 0.887 -1.328
H -0.516 1.792 0.199
H -1.390 -1.621 1.400

16
N[C@@](O)(C[N+](=O)[O-])C(F)F conformer 2, 0.039 eV
N -0.754 1.408 0.405
C -0.268 0.070 0.341
O -1.332 -0.827 0.083
C 0.833 -0.059 -0.717
N 0.208 -0.090 -2.066
O -0.267 0.960 -2.480
O 0.190 -1.154 -2.658
C 0.331 -0.281 1.704
F 0.614 -1.613 1.737
F 1.494 0.375 1.897
H -1.619 1.430 0.929
H -0.942 1.758 -0.526
H -1.006 -1.733 0.123
H 1.376 -0.992 -0.605
H 1.497 0.797 -0.683
H -0.355 -0.051 2.517

16
N[C@@](O)(C[N+](=O)[O-])C(F)F conformer 3, 0.047 eV
N -1.232 0.927 0.115
C -0.303 -0.069 -0.322
O 0.246 0.110 -1.615
C 0.797 -0.257 0.719
N 1.685 0.940 0.870
O 2.507 0.887 1.760
O 1.545 1.886 0.098
C -1.036 -1.408 -0.451
F -2.180 -1.231 -1.145
F -1.368 -1.890 0.769
H -2.014 0.975 -0.523
H -0.790 1.835 0.154
H 0.715 0.950 -1.602
H 1.466 -1.068 0.440
H 0.386 -0.442 1.705
H -0.425 -2.144 -0.970

16
N[C@@](O)(C[N+](=O)[O-])C(F)F conformer 4, 0.058 eV
N 0.035 -1.880 -0.134
C -0.036 -0.503 0.254
O 0.363 -0.332 1.586
C 0.866 0.261 -0.724
N 0.882 1.738 -0.490
O 0.592 2.458 -1.426
O 1.206 2.128 0.626
C -1.494 -0.072 0.068
F -2.294 -0.848 0.833
F -1.643 1.208 0.484
H -0.625 -2.413 0.419
H 0.957 -2.240 0.075
H 0.580 0.599 1.726
H 1.891 -0.073 -0.583
H 0.547 0.114 -1.748
H -1.825 -0.146 -0.967

FC(F)C=C(C1CC1)C1CC1:

conformer,shape,ΔE (eV)
1,F1-C2-C4-C5 -100°; C4-C5-C6-C7 156°; C4-C5-C9-C10 25°,0.000
2,F1-C2-C4-C5 -111°; C4-C5-C6-C7 45°; C4-C5-C9-C10 17°,0.002
3,F1-C2-C4-C5 -110°; C4-C5-C6-C7 55°; C4-C5-C9-C10 -77°,0.024
4,F1-C2-C4-C5 60°; C4-C5-C6-C7 18°; C4-C5-C9-C10 -151°,0.046
5,F1-C2-C4-C5 38°; C4-C5-C6-C7 68°; C4-C5-C9-C10 -83°,0.148

CC[C@@H]1CN[C@@H](C(C)=O)C1:

conformer,shape,ΔE (eV)
1,C1-C2-C3-C4 -65°; N5-C6-C7-C8 -163°; hydrogen bond N5-H···O9 2.15 Å,0.000
2,C1-C2-C3-C4 179°; N5-C6-C7-C8 -163°; hydrogen bond N5-H···O9 2.14 Å,0.000
3,C1-C2-C3-C4 -71°; N5-C6-C7-C8 -173°; hydrogen bond N5-H···O9 2.22 Å,0.027

CC[C@@H]1CN[C@H](C(C)=O)C1:

conformer,shape,ΔE (eV)
1,C1-C2-C3-C4 -178°; N5-C6-C7-C8 173°; hydrogen bond N5-H···O9 2.22 Å,0.000
2,C1-C2-C3-C4 -64°; N5-C6-C7-C8 172°; hydrogen bond N5-H···O9 2.23 Å,0.001
3,C1-C2-C3-C4 -72°; N5-C6-C7-C8 164°; hydrogen bond N5-H···O9 2.16 Å,0.010
4,C1-C2-C3-C4 -179°; N5-C6-C7-C8 -30°,0.059

C=CCOC(=O)CO[N+](=O)[O-]:

conformer,shape,ΔE (eV)
1,C1-C2-C3-O4 118°; C2-C3-O4-C5 80°; C3-O4-C5-O6 0°; O4-C5-C7-O8 178°; C5-C7-O8-N9 -70°,0.000
2,C1-C2-C3-O4 115°; C2-C3-O4-C5 79°; C3-O4-C5-O6 0°; O4-C5-C7-O8 -176°; C5-C7-O8-N9 70°,0.002
3,C1-C2-C3-O4 123°; C2-C3-O4-C5 178°; C3-O4-C5-O6 0°; O4-C5-C7-O8 176°; C5-C7-O8-N9 -70°,0.010
4,C1-C2-C3-O4 0°; C2-C3-O4-C5 -179°; C3-O4-C5-O6 3°; O4-C5-C7-O8 12°; C5-C7-O8-N9 67°,0.014
5,C1-C2-C3-O4 124°; C2-C3-O4-C5 179°; C3-O4-C5-O6 3°; O4-C5-C7-O8 12°; C5-C7-O8-N9 68°,0.020

18
C=CCOC(=O)CO[N+](=O)[O-] conformer 1, 0.000 eV
C 2.760 0.771 -1.823
C 1.904 0.065 -1.089
C 1.800 0.220 0.391
O 0.481 0.681 0.777
C -0.458 -0.266 0.829
O -0.295 -1.431 0.594
C -1.773 0.353 1.257
O -2.817 -0.605 1.277
N -3.189 -1.030 -0.022
O -3.982 -1.921 -0.002
O -2.694 -0.448 -0.953
H 3.411 1.508 -1.372
H 2.839 0.626 -2.890
H 1.256 -0.673 -1.544
H 2.477 0.987 0.754
H 1.992 -0.722 0.902
H -2.012 1.203 0.623
H -1.700 0.681 2.291

18
C=CCOC(=O)CO[N+](=O)[O-] conformer 2, 0.002 eV
C 1.300 -2.395 -2.356
C 0.447 -1.772 -1.546
C 0.732 -1.554 -0.099
O 0.858 -0.143 0.210
C -0.295 0.517 0.333
O -1.391 0.045 0.207
C -0.013 1.973 0.638
O -1.208 2.700 0.864
N -1.838 2.342 2.081
O -1.240 1.592 2.808
O -2.897 2.872 2.220
H 1.068 -2.563 -3.397
H 2.250 -2.763 -1.993
H -0.505 -1.410 -1.912
H 1.691 -1.980 0.180
H -0.057 -1.965 0.528
H 0.678 2.056 1.473
H 0.420 2.448 -0.239

18
C=CCOC(=O)CO[N+](=O)[O-] conformer 3, 0.010 eV
C 0.316 3.507 1.363
C -0.344 2.590 0.661
C 0.339 1.509 -0.098
O -0.171 0.246 0.390
C 0.325 -0.828 -0.230
O 1.123 -0.811 -1.124
C -0.256 -2.083 0.390
O 0.165 -3.249 -0.297
N -0.407 -3.352 -1.588
O 0.023 -4.277 -2.206
O -1.240 -2.536 -1.886
H -0.201 4.301 1.879
H 1.396 3.488 1.431
H -1.425 2.615 0.602
H 0.129 1.564 -1.166
H 1.418 1.536 0.043
H -1.339 -2.011 0.444
H 0.149 -2.210 1.392

18
C=CCOC(=O)CO[N+](=O)[O-] conformer 4, 0.014 eV
C -0.946 -1.235 2.148
C 0.272 -0.736 2.337
C 1.134 -0.133 1.281
O 0.435 -0.171 0.028
C 1.107 0.332 -1.005
O 2.230 0.756 -0.970
C 0.308 0.282 -2.291
O -1.068 -0.035 -2.122
N -1.775 0.982 -1.443
O -2.904 0.675 -1.203
O -1.179 2.001 -1.204
H -1.501 -1.652 2.975
H -1.413 -1.237 1.175
H 0.718 -0.744 3.324
H 1.377 0.905 1.514
H 2.075 -0.673 1.177
H 0.445 1.221 -2.819
H 0.683 -0.537 -2.901

CO/C(CN)=N/Cc1ccc(OC)cc1:

conformer,shape,ΔE (eV)
1,C1-O2-C3-C4 -175°; O2-C3-C4-N5 78°; C3-C4-N5-H21 62°; C3-N6-C7-C8 74°; N6-C7-C8-C9 49°,0.000
2,C1-O2-C3-C4 179°; O2-C3-C4-N5 11°; C3-C4-N5-H21 62°; C3-N6-C7-C8 84°; N6-C7-C8-C9 43°,0.058
3,C1-O2-C3-C4 180°; O2-C3-C4-N5 5°; C3-C4-N5-H21 58°; C3-N6-C7-C8 -177°; N6-C7-C8-C9 -18°,0.072
4,C1-O2-C3-C4 178°; O2-C3-C4-N5 -103°; C3-C4-N5-H21 177°; C3-N6-C7-C8 -119°; N6-C7-C8-C9 -85°,0.088
5,C1-O2-C3-C4 178°; O2-C3-C4-N5 -97°; C3-C4-N5-H21 63°; C3-N6-C7-C8 86°; N6-C7-C8-C9 43°,0.090